## Geometry (calculated, isolated molecules, Å, at the energy minimum)

37
C13H15BrN4O4
O -1.91 -0.92 -2.08
H 4.06 0.54 0.63
H -2.45 2.33 0.16
C 0.72 3.03 0.74
H -4.27 1.14 2.29
C -1.53 -0.72 -0.84
H -4.74 2.47 1.24
C 0.12 -0.34 1.49
C -4.80 -0.14 -0.61
C 3.98 -0.53 0.49
C 2.74 -2.35 -0.73
H 2.35 -0.34 -2.55
C 2.91 -0.85 -0.53
C -0.67 0.76 0.80
H 3.75 -1.00 1.45
N -2.46 -2.24 -2.05
H -5.06 -0.83 -1.38
H 3.22 0.94 -1.69
C -2.66 2.01 1.18
N -1.75 -1.73 -0.04
C 0.10 2.00 0.72
O -0.99 0.45 -0.59
O 1.64 -0.28 -0.10
H -0.29 -0.72 2.41
H 4.10 -0.49 -2.28
O -1.84 0.89 1.52
C 3.16 -0.14 -1.84
H 2.51 -2.84 0.21
Br 1.67 4.55 0.75
C -4.11 1.58 1.30
N 1.23 -0.82 1.10
H -2.44 2.83 1.87
H 1.93 -2.54 -1.44
N -2.33 -2.65 -0.87
H 3.66 -2.77 -1.13
C -4.50 0.63 0.27
H 4.94 -0.91 0.14

Structure: C#CCCO[C@@](C#CBr)(/C=N\OC(C)(C)C)Oc1nnno1

44
C16H22BrN2O2P
N 4.83 -2.36 -2.33
C -1.36 -0.37 -1.64
C -0.86 2.35 0.71
C 1.06 -0.30 -2.43
H -2.02 -0.93 -2.30
P -0.69 -0.37 2.49
H 4.06 -3.73 -3.64
N 4.65 -1.24 -1.63
H 0.68 -0.31 -3.45
H -0.15 2.36 2.74
H 0.29 -2.04 0.36
H -2.41 1.34 2.94
H -1.39 -2.38 3.59
Br 1.29 -2.98 -4.29
H 0.76 3.39 1.66
H -1.88 -2.47 1.89
H -2.43 5.93 2.88
O -0.09 1.22 0.35
H 3.40 0.30 -1.13
H -1.27 0.64 -2.03
H -2.65 0.42 -0.04
H -0.19 -2.76 2.37
H 1.41 -0.69 0.18
C -0.25 3.06 1.92
C -1.08 -2.17 2.57
H -3.15 -0.13 2.26
C -0.62 -0.10 0.63
H -2.31 -1.30 0.08
H -0.87 3.03 -0.15
H -0.01 -2.05 -1.90
C 2.60 -2.21 -3.17
C -1.08 4.19 2.31
C 0.40 -1.03 -0.03
H -2.59 -0.09 3.94
C 3.85 -2.83 -3.08
O 1.27 1.04 -2.05
C 0.04 -1.03 -1.54
C -1.88 -0.33 -0.20
C 3.48 -0.62 -1.69
C -1.81 5.11 2.61
H 0.86 1.19 -1.18
C -2.37 0.25 2.92
H -1.89 2.07 0.92
C 2.38 -1.06 -2.44

Structure: C#CCCO[C@@]1(P(C)C)CC[C@@H]([C@@H](O)c2cnncc2Br)C1

41
C13H23N3O2
C 3.04 3.66 1.78
C 2.51 1.79 0.28
H 1.63 2.31 -0.09
H -0.57 -2.58 -1.60
H -2.06 -2.24 3.78
C -1.89 0.27 -1.73
H -1.56 0.73 0.40
H -1.99 2.42 -1.87
O 2.32 0.38 0.21
H -2.26 -1.27 -3.22
H -0.35 -0.51 -4.13
O 0.21 0.38 -0.62
H -2.83 -2.24 2.21
C -1.41 -1.39 -0.13
H -0.01 -1.81 2.82
H 3.34 2.02 -0.37
C -0.42 -2.02 0.85
H 3.72 1.69 2.05
N -0.23 -0.97 -3.24
C 2.83 2.22 1.71
H -2.41 -1.47 0.30
C -1.17 0.09 -0.40
H 3.35 5.91 1.81
H -2.15 1.59 -3.42
H -0.46 -3.12 0.70
N -1.41 -2.03 -1.45
C -1.63 1.57 -2.46
H 0.46 -0.45 -2.71
H -2.96 0.18 -1.51
C -1.91 -2.48 2.73
H -1.74 -3.55 2.64
N -0.81 -1.67 2.22
H 1.67 -1.85 1.38
H -0.57 1.71 -2.64
C 0.99 -1.53 0.58
C 1.02 -0.02 0.47
H 0.63 0.45 1.38
C -1.48 -1.01 -2.50
C 3.20 4.86 1.79
H 1.38 -1.93 -0.36
H 2.01 1.94 2.37

Structure: C#CCCO[C@@H]1C[C@@H](NC)[C@@H]2N[C@H](N)[C@H](C)[C@@H]2O1